Isomers (calculated, gas phase, 298.15 K, ±0.3 kcal/mol)

**C10H11ClO2Si**

| isomer | enthalpy above the lowest of these (kcal/mol) |
| --- | --- |
| O=C1OC[C@H](c2ccc(Cl)cc2)[C@H]1[SiH3] | 0.0 |
| O=C1OC[C@H](c2ccc(Cl)cc2)[C@@H]1[SiH3] | 0.2 |

**C14H22N2OS**

| isomer | enthalpy above the lowest of these (kcal/mol) |
| --- | --- |
| C#CN1CO[C@H]2CCS[C@]23C[C@H](N)CC[C@@]3(C)C1 | 0.0 |
| C#CN1CO[C@H]2CCS[C@]23C[C@H](N)CC[C@]3(C)C1 | 0.1 |
| C#CN1CO[C@H]2CCS[C@]23C[C@@H](N)CC[C@]3(C)C1 | 1.1 |
| C#CN1CO[C@H]2CCS[C@]23C[C@@H](N)CC[C@@]3(C)C1 | 3.3 |

**C7H7NO2**

| isomer | enthalpy above the lowest of these (kcal/mol) |
| --- | --- |
| CC#CCC(=O)/N=C/C=O | 0.0 |
| CC#CCC(=O)/N=C\C=O | 0.5 |

**C3H4ClFO**

| isomer | enthalpy above the lowest of these (kcal/mol) |
| --- | --- |
| O=CC[C@H](F)Cl | 0.0 |
| O=C[C@H](Cl)CF | 4.0 |
| F[C@H]1O[C@H]1CCl | 18.3 |